## Calculated tautomers (isolated molecules, 298.15 K, ±3 kJ/mol)

| tautomer A | tautomer B | ΔH (A to B) (kJ/mol) | ΔG (A to B) (kJ/mol) |
| --- | --- | --- | --- |
| COC(O)C(O)C(O)=CCc1ccccc1 | COC(=O)C(O)C(O)CCc1ccccc1 | -102 | -103 |
| COC(O)C(=O)C(O)CCc1ccccc1 | COC(=O)C(O)C(O)CCc1ccccc1 | -69 | -67 |
| COC(O)=C(O)C(O)CCc1ccccc1 | COC(=O)C(O)C(O)CCc1ccccc1 | -122 | -121 |
| COC(O)C(O)C(=O)CCc1ccccc1 | COC(=O)C(O)C(O)CCc1ccccc1 | -60 | -60 |
| N#CC(Cc1ccncc1)=C(N)O | N#CC(Cc1ccncc1)C(N)=O | -60 | -60 |
| N#CC(Cc1ccncc1)C(=N)O | N#CC(Cc1ccncc1)C(N)=O | -57 | -57 |
| C#Cc1cnc(C(=C)O)cc1C=O | C#Cc1cnc(C(C)=O)cc1C=O | -32 | -35 |
| C=CCCC(C)OC(O)=CCc1ccccc1 | C=CCCC(C)OC(=O)CCc1ccccc1 | -114 | -112 |